Vibrations, computed (gas phase, harmonic)

C#CC/C=C\[C@H]1C[C@H]1OC(C)=O, C10H12O2:

Frequencies (harmonic, cm-1): 21, 44, 62, 73, 88, 132, 135, 202, 242, 308, 325, 360, 395, 434, 509, 549, 599, 629, 640, 650, 676, 768, 809, 827, 851, 920, 937, 958, 989, 991, 1031, 1052, 1056, 1070, 1084, 1124, 1148, 1174, 1231, 1234, 1273, 1280, 1323, 1349, 1397, 1415, 1448, 1470, 1482, 1488, 1494, 1705, 1804, 2174, 3049, 3064, 3109, 3143, 3148, 3153, 3170, 3176, 3181, 3197, 3244, 3465
Zero-point energy: 512 kJ/mol
Entropy at 298.15 K (vibrations below 60 cm^-1 counted as 60): 476.9 J/(mol K)
Rotational constants (GHz): 1.424, 0.579, 0.471

C#CC/C=C/[C@H]1C[C@H]1OC(F)(F)F, C9H9F3O:

Frequencies (harmonic, cm-1): 31, 34, 45, 88, 120, 158, 187, 212, 258, 323, 337, 374, 416, 436, 442, 560, 606, 637, 646, 654, 657, 695, 789, 800, 838, 871, 894, 934, 967, 996, 1027, 1049, 1061, 1078, 1134, 1173, 1181, 1201, 1240, 1241, 1270, 1280, 1310, 1336, 1357, 1406, 1423, 1475, 1497, 1729, 2179, 3032, 3062, 3151, 3153, 3164, 3173, 3192, 3250, 3463
Zero-point energy: 426 kJ/mol
Entropy at 298.15 K (vibrations below 60 cm^-1 counted as 60): 472.5 J/(mol K)
Rotational constants (GHz): 1.111, 0.494, 0.405